# Reaction thermochemistry (calculated, gas phase, 298.15 K, from a machine-learned potential, ±0.03 eV)

| reaction | type | ΔH (eV) | ΔG (eV) | log10 K |
| --- | --- | --- | --- | --- |
| Nc1nc(=O)[nH]cc1-c1ccccc1 + nitric acid, O[N+](=O)[O-] = Nc1nc(=O)[nH]cc1-c1ccccc1[N+](=O)[O-] + water, O | nitration of the aromatic ring with nitric acid | -1.114 | -1.048 | 17.7 |
| Nc1nc(=O)[nH]cc1-c1ccccc1 + chlorine, ClCl = Nc1nc(=O)[nH]c(Cl)c1-c1ccccc1 + hydrogen chloride, Cl | chlorination of the aromatic ring | -1.210 | -1.194 | 20.2 |
| Nc1nc(=O)[nH]cc1-c1ccccc1 + nitric acid, O[N+](=O)[O-] = Nc1nc(=O)[nH]cc1-c1cccc([N+](=O)[O-])c1 + water, O | nitration of the aromatic ring with nitric acid | -1.271 | -1.197 | 20.2 |
| Nc1nc(=O)[nH]cc1-c1ccccc1 + chlorine, ClCl = Nc1nc(=O)[nH]cc1-c1ccccc1Cl + hydrogen chloride, Cl | chlorination of the aromatic ring | -1.234 | -1.208 | 20.4 |
| Nc1nc(=O)[nH]cc1B(O)O + nitric acid, O[N+](=O)[O-] = Nc1nc(=O)[nH]c([N+](=O)[O-])c1B(O)O + water, O | nitration of the aromatic ring with nitric acid | -0.973 | -0.905 | 15.3 |
| Nc1nc(=O)[nH]cc1B(O)O + chlorine, ClCl = Nc1nc(=O)[nH]c(Cl)c1B(O)O + hydrogen chloride, Cl | chlorination of the aromatic ring | -1.250 | -1.209 | 20.4 |
| Nc1nc(=O)[nH]cc1C(=O)O + methanol, CO = COC(=O)c1c[nH]c(=O)nc1N + water, O | esterification with methanol | -0.212 | -0.164 | 2.8 |
| Nc1nc(=O)[nH]cc1C(=O)O + nitric acid, O[N+](=O)[O-] = Nc1nc(=O)[nH]c([N+](=O)[O-])c1C(=O)O + water, O | nitration of the aromatic ring with nitric acid | -0.655 | -0.598 | 10.1 |
| Nc1nc(=O)[nH]cc1C(=O)O + methane, C = Cc1c[nH]c(=O)nc1N + formic acid, O=CO | exchange of groups with methane | 0.626 | 0.516 | -8.7 |
| Nc1nc(=O)[nH]cc1C(=O)O = Nc1cc[nH]c(=O)n1 + carbon dioxide, O=C=O | loss of carbon dioxide | 0.019 | -0.470 | 7.9 |
| Nc1nc(=O)[nH]cc1C(=O)O + chlorine, ClCl = Nc1nc(=O)[nH]c(Cl)c1C(=O)O + hydrogen chloride, Cl | chlorination of the aromatic ring | -0.968 | -0.943 | 15.9 |
| Nc1nc(=O)[nH]cc1C(=O)O + methylamine, CN = CNC(=O)c1c[nH]c(=O)nc1N + water, O | condensation of the acid with methylamine | -0.187 | -0.156 | 2.6 |